# Computed proton affinities (gas phase, 298.15 K, ±0.5 kcal/mol)

## CC(C)c1cc(C=O)no1

ion formed: atom; proton affinity (kcal/mol)
CC(C)c1cc(C=O)[nH+]o1: N; 203.4
CC(C)c1cc(C=[OH+])no1: O; 190.5

## Cc1ccc(C2COO2)cc1

Cc1ccc(C2C[OH+]O2)cc1: O; 181.1

## NCNC(=O)NC(F)F

[NH3+]CNC(=O)NC(F)F: N; 219.1
NCNC(=[OH+])NC(F)F: O; 214.0

## CC(=O)OC(C)c1ccc(Cl)cc1

CC(=[OH+])OC(C)c1ccc(Cl)cc1: O; 202.7
CC(=O)[OH+]C(C)c1ccc(Cl)cc1: O; 184.9